Calculated bonds broken and formed (gas phase, 298.15 K, bond dissociation enthalpies in kJ/mol, from a machine-learned potential, ±1.9 kJ/mol)

CC(C)(Cl)CO + chloromethane (CCl) → CC(O)C(C)(C)Cl + hydrogen chloride (Cl); broken C-H in CC(C)(Cl)CO 399.3, C-Cl in chloromethane (CCl) 349.7; formed C-C in CC(O)C(C)(C)Cl 361.8, H-Cl in hydrogen chloride (Cl) 431.1; ΔH 749.0 - 792.9 = -43.9 kJ/mol